Electron affinities of radicals (calculated, isolated molecules, 298.15 K, from a machine-learned potential, ±2 kJ/mol):

| radical | anion | electron affinity (kJ/mol) |
| --- | --- | --- |
| [NH]C(=S)Cc1ccc(C(F)(F)F)cc1 | [NH-]C(=S)Cc1ccc(C(F)(F)F)cc1 | 304 |